Electron affinities of radicals, computed (isolated molecules, 298.15 K, from a machine-learned potential, ±3 kJ/mol)

radical: anion | electron affinity (kJ/mol)
- O=C([C]1CC2CSCNC2C1)C1(S)CCCC1: O=C([C-]1CC2CSCNC2C1)C1(S)CCCC1 | 189.2
- O=C(C1CC2CSCNC2C1)C1([S])CCCC1: O=C(C1CC2CSCNC2C1)C1([S-])CCCC1 | 267.7